Windmill cut from copper chloride, Cu10Cl10, computed

Root-mean-square spreads of the atoms along three axes (Å): as cut 3.8 × 2.6 × 1.1, relaxed 2.9 × 1.5 × 1.5

Energy released: 13.5 eV, ±2%